## Conformers of CCC[C@H](N)CSC (computed, isolated molecules, atoms numbered as in the SMILES, hydrogens last, machine-learned potential, ±0.4 kJ/mol)

| conformer | shape | relative energy (kJ/mol) |
| --- | --- | --- |
| 1 | C1-C2-C3-C4 -60°; C2-C3-C4-N5 -60°; C3-C4-N5-H17 -174°; C3-C4-C6-S7 -178°; C4-C6-S7-C8 70° | 0.0 |
| 2 | C1-C2-C3-C4 179°; C2-C3-C4-N5 -63°; C3-C4-N5-H17 -58°; C3-C4-C6-S7 -179°; C4-C6-S7-C8 71° | 0.4 |
| 3 | C1-C2-C3-C4 57°; C2-C3-C4-N5 180°; C3-C4-N5-H17 -179°; C3-C4-C6-S7 -179°; C4-C6-S7-C8 74° | 2.9 |
| 4 | C1-C2-C3-C4 178°; C2-C3-C4-N5 -65°; C3-C4-N5-H17 -71°; C3-C4-C6-S7 65°; C4-C6-S7-C8 -92° | 4.7 |
| 5 | C1-C2-C3-C4 -175°; C2-C3-C4-N5 -66°; C3-C4-N5-H17 176°; C3-C4-C6-S7 -69°; C4-C6-S7-C8 -76° | 4.8 |